## Calculated isomers (gas phase, 298.15 K)

### C7H14N2O (±0.8 kJ/mol)

isomer: enthalpy above the lowest of these (kJ/mol)
CC(C)[C@@H]1C(=O)N[C@@H]1CN: 6
CC(C)[C@@H]1C(=O)N[C@H]1CN: 0

### C9H8O2 (±2 kJ/mol)

C#CC(=O)/C=C/[C@@H](O)C#CC: 411
C#CCCC(=O)C(=O)CC#C: 366
O=C(O)[C@@H]1C=CC2=CC=C[C@H]21: 84
CC(=O)c1ccccc1C=O: 16
CC(=O)c1ccc(C=O)cc1: 0

### C8H11NO4 (±1 kJ/mol)

CC(=O)C[C@@H]1COC(=O)[C@@H]1C(N)=O: 4
CC(=O)C[C@@H]1COC(=O)[C@H]1C(N)=O: 0

### C10H19N3O2 (±1 kJ/mol)

CN1C[C@@H](C(=O)O)C[C@H]2CNCNC[C@H]21: 4
CN1C[C@@H](C(=O)O)C[C@@H]2CNCNC[C@@H]21: 1
CN1C[C@@H](C(=O)O)C[C@H]2CNCNC[C@@H]21: 0
CN1C[C@@H](C(=O)O)C[C@@H]2CNCNC[C@H]21: 0

### C19H28N2O (±4 kJ/mol)

O=C(C[C@@H](C[C@@H]1CN1)c1ccccc1)[C@@H]1CCCCCCN1: 144
CC(=O)c1c[nH]cc1/C=N/[C@@H]1CCC[C@@H]2[C@H](C(C)C)[C@@H](C)[C@@H]21: 75
c1cc(OCCCC[C@@H]2C[C@@H]3CCC[C@@]34CC[C@H]4C2)ncn1: 60
CCN(C(=O)N[C@@H]1CCCC[C@@H]2CC[C@@]21C)c1ccccc1: 0

### C4H8ClP (±1.2 kJ/mol)

C=C[P@@H]CCCl: 79
C=CC[P@@H]CCl: 76
CP(C)/C=C/Cl: 45
C=C(C)C[P@@H]Cl: 0

### C10H13F2NO3 (±1.1 kJ/mol)

O=C[C@@H]1C[C@@H](C(F)F)C[C@@H]2CC[C@]21[N+](=O)[O-]: 39
O=C[C@@H]1C[C@@H](C(F)F)C[C@H]2CC[C@@]21[N+](=O)[O-]: 34
O=C[C@@H]1C[C@@H](C(F)F)C[C@@H]2CC[C@@]21[N+](=O)[O-]: 0
O=C[C@@H]1C[C@@H](C(F)F)C[C@H]2CC[C@]21[N+](=O)[O-]: 0

### C10H10ClNO3 (±1 kJ/mol)

CC(=O)OC/C(=N/O)c1ccc(Cl)cc1: 4
CC(=O)OC/C(=N\O)c1ccc(Cl)cc1: 0